Reaction energies, calculated (gas phase, 298.15 K, machine-learned potential, ±0.8 kcal/mol):

| reaction | type | heat of reaction (kcal/mol) | ΔG (kcal/mol) |
| --- | --- | --- | --- |
| O=C(OCF)c1cccc(Cc2ccccc2)c1 + O[N+](=O)[O-] (nitric acid) -> O=C(OCF)c1cccc(Cc2ccc([N+](=O)[O-])cc2)c1 + O (water) | nitration of the aromatic ring with nitric acid | -30.6 | -28.8 |
| O=C(OCF)c1cccc(Cc2ccccc2)c1 + ClCl (chlorine) -> O=C(OCF)c1cccc(Cc2ccccc2)c1Cl + Cl (hydrogen chloride) | chlorination of the aromatic ring | -23.7 | -22.9 |
| O=C(OCF)c1cccc(Cc2ccccc2)c1 + ClCl (chlorine) -> O=C(OCF)c1cccc(Cc2ccccc2Cl)c1 + Cl (hydrogen chloride) | chlorination of the aromatic ring | -30.0 | -29.0 |
| O=C(OCF)c1cccc(Cc2ccccc2)c1 + ClCl (chlorine) -> O=C(OCF)c1cccc(C(Cl)c2ccccc2)c1 + Cl (hydrogen chloride) | chlorination of a saturated carbon | -27.5 | -26.8 |
| O=C(OCF)c1cccc(Cc2ccccc2)c1 + C (methane) -> Cc1cccc(C(=O)OCF)c1 + Cc1ccccc1 (toluene) | exchange of groups with methane | 2.6 | -1.5 |
| O=C(OCF)c1cccc(Cc2ccccc2)c1 + O[N+](=O)[O-] (nitric acid) -> O=C(OCF)c1ccc([N+](=O)[O-])c(Cc2ccccc2)c1 + O (water) | nitration of the aromatic ring with nitric acid | -27.0 | -25.2 |
| O=C(OCF)c1cccc(Cc2ccccc2)c1 + ClCl (chlorine) -> O=C(OC(F)Cl)c1cccc(Cc2ccccc2)c1 + Cl (hydrogen chloride) | chlorination of a saturated carbon | -28.8 | -28.0 |
| O=C(OCF)c1cccc(Cc2ccccc2)c1 + O (water) -> O=C(O)c1cccc(Cc2ccccc2)c1 + OCF | hydrolysis of the C(=O)-O bond | -0.2 | -1.7 |
| O=C(OCF)c1cccc(Cl)c1 + O (water) -> O=C(O)c1cccc(Cl)c1 + OCF | hydrolysis of the C(=O)-O bond | -0.3 | -1.7 |
| O=C(OCF)c1cccc(Cl)c1 + ClCl (chlorine) -> O=C(OCF)c1cccc(Cl)c1Cl + Cl (hydrogen chloride) | chlorination of the aromatic ring | -21.4 | -20.8 |
| O=C(OCF)c1cccc(Cl)c1 + C (methane) -> Cc1cccc(Cl)c1 + O=COCF | exchange of groups with methane | 9.5 | 6.5 |
| O=C(OCF)c1cccc(Cl)c1 + ClCl (chlorine) -> O=C(OC(F)Cl)c1cccc(Cl)c1 + Cl (hydrogen chloride) | chlorination of a saturated carbon | -28.5 | -27.6 |
| O=C(OCF)c1cccc(Cl)c1 + O[N+](=O)[O-] (nitric acid) -> O=C(OCF)c1cc(Cl)cc([N+](=O)[O-])c1 + O (water) | nitration of the aromatic ring with nitric acid | -27.6 | -26.0 |
| O=C(OCF)c1cccc(Cl)c1 + O[N+](=O)[O-] (nitric acid) -> O=C(OCF)c1cc(Cl)ccc1[N+](=O)[O-] + O (water) | nitration of the aromatic ring with nitric acid | -22.2 | -20.7 |
| O=C(OCF)c1cccc(Cl)c1 + ClCl (chlorine) -> O=C(OCF)c1cc(Cl)ccc1Cl + Cl (hydrogen chloride) | chlorination of the aromatic ring | -23.0 | -22.5 |
| O=C(OCF)c1ccccc1 + ClCl (chlorine) -> O=C(OCF)c1ccc(Cl)cc1 + Cl (hydrogen chloride) | chlorination of the aromatic ring | -29.1 | -28.6 |
| O=C(OCF)c1ccccc1 + O (water) -> O=C(O)c1ccccc1 (benzoic acid) + OCF | hydrolysis of the C(=O)-O bond | -0.3 | -1.5 |
| O=C(OCF)c1ccccc1 + ClCl (chlorine) -> O=C(OCF)c1cccc(Cl)c1 + Cl (hydrogen chloride) | chlorination of the aromatic ring | -28.7 | -28.1 |
| O=C(OCF)c1ccccc1 + O[N+](=O)[O-] (nitric acid) -> O=C(OCF)c1cccc([N+](=O)[O-])c1 + O (water) | nitration of the aromatic ring with nitric acid | -29.0 | -27.5 |
| O=C(OCF)c1ccccc1 + ClCl (chlorine) -> O=C(OC(F)Cl)c1ccccc1 + Cl (hydrogen chloride) | chlorination of a saturated carbon | -28.7 | -28.0 |
| O=C(OCF)c1ccccc1 + O[N+](=O)[O-] (nitric acid) -> O=C(OCF)c1ccc([N+](=O)[O-])cc1 + O (water) | nitration of the aromatic ring with nitric acid | -28.8 | -27.3 |
| O=C(OCF)c1ccccc1 + C (methane) -> Cc1ccccc1 (toluene) + O=COCF | exchange of groups with methane | 10.5 | 7.7 |